**Proton affinities, calculated (gas phase, 298.15 K, from a machine-learned potential, ±0.019 eV)**

**Nc1cc(N)[nH]n1**

ion formed: atom; proton affinity (eV)
Nc1cc(N)[nH+][nH]1: N; 10.040
Nc1cc([NH3+])n[nH]1: N; 9.323
Nc1cc([NH3+])[nH]n1: N; 8.689

**cyclobutyloxirane, C1CC(C2CO2)C1**

C1CC(C2C[OH+]2)C1: O; 8.424

**C#CC1CCC1=O**

C#CC1CCC1=[OH+]: O; 8.329

**C#CCC=CSCC=C**

C#CCC=C[SH+]CC=C: S; 8.778